Calculated reaction enthalpies from bond strengths (gas phase, 298.15 K, bond dissociation enthalpies in kJ/mol, from a machine-learned potential, ±2 kJ/mol):

CC(N)(O)Cc1ccccc1 + hydrogen fluoride (F) → fluoromethane (CF) + NC(O)Cc1ccccc1
Broken: C-C in CC(N)(O)Cc1ccccc1 365, F-H in hydrogen fluoride (F) 570
Formed: C-F in fluoromethane (CF) 461, C-H in NC(O)Cc1ccccc1 393
ΔH = 935 - 854 = 81 kJ/mol